**Enthalpies of isomers, computed (gas phase, 298.15 K, ±2 kJ/mol)**

**C10H13NO2**

| isomer | ΔH relative to the lowest isomer listed (kJ/mol) |
| --- | --- |
| C=C[C@@H](CN)O/C=C\c1ccco1 | 272 |
| OCC/C=N/COc1ccccc1 | 156 |
| O=C(Cc1cnco1)C1CCCC1 | 110 |
| COc1ccc(CN(C)C=O)cc1 | 98 |
| COCc1cccc(NC(C)=O)c1 | 67 |
| CCNc1cccc(C(=O)OC)c1 | 42 |
| CC(=O)Oc1cccc(CCN)c1 | 39 |
| CC(=O)Oc1ccnc(C(C)C)c1 | 29 |
| CCC(=O)Nc1cccc(CO)c1 | 27 |
| Cc1cccc(NC(=O)CCO)c1 | 13 |
| CC(=O)NCCc1cccc(O)c1 | 5 |
| CCCNc1cccc(C(=O)O)c1 | 0 |

**C11H16O**

| isomer | ΔH relative to the lowest isomer listed (kJ/mol) |
| --- | --- |
| C#CC[C@@H]1C=CCC[C@H]1COC | 180 |
| C1=C[C@@H](C2CC2)[C@H]([C@H]2CO2)CC1 | 159 |
| C=C(C)[C@H]1C=C[C@@H](COC)C=C1 | 113 |
| O=C[C@@H]1CCC=C[C@H]1C1CCC1 | 60 |
| CC[C@H]1C=C[C@@H](CC(C)=O)C=C1 | 0 |